Bond lengths and angles, calculated (isolated molecules, atoms numbered as in the SMILES, hydrogens last):

C=COCC(=C)CC#N

bond: length (Å)
- C1=C2: 1.333
- C2-O3: 1.356
- O3-C4: 1.421
- C4-C5: 1.496
- C5=C6: 1.331
- C5-C7: 1.509
- C7-C8: 1.460
- C8#N9: 1.156
- C1-H10: 1.078
- C1-H11: 1.078
- C2-H12: 1.080
- C4-H13: 1.092
- C4-H14: 1.096
- C6-H15: 1.081
- C6-H16: 1.081
- C7-H17: 1.092
- C7-H18: 1.090

angle: value (degrees)
- C1-C2-O3: 127.5
- C2-O3-C4: 115.7
- O3-C4-C5: 108.2
- C4-C5-C6: 121.7
- C4-C5-C7: 114.3
- C6-C5-C7: 124.0
- C5-C7-C8: 113.4
- C7-C8-N9: 178.9

NC(=O)/C=C/C(=O)CB(O)O

bond: length (Å)
- N1-C2: 1.358
- C2=O3: 1.216
- C2-C4: 1.491
- C4=C5: 1.334
- C5-C6: 1.487
- C6=O7: 1.223
- C6-C8: 1.502
- C8-B9: 1.588
- B9-O10: 1.353
- B9-O11: 1.361
- N1-H12: 1.003
- N1-H13: 1.001
- C4-H14: 1.083
- C5-H15: 1.082
- C8-H16: 1.089
- C8-H17: 1.098
- O10-H18: 0.968
- O11-H19: 0.960

angle: value (degrees)
- N1-C2-O3: 122.9
- N1-C2-C4: 114.2
- O3-C2-C4: 122.8
- C2-C4-C5: 120.5
- C4-C5-C6: 121.1
- C5-C6-O7: 120.4
- C5-C6-C8: 117.6
- O7-C6-C8: 122.0
- C6-C8-B9: 115.5
- C8-B9-O10: 122.6
- C8-B9-O11: 117.1
- O10-B9-O11: 120.2

NC(=O)/C=C\C(=O)CB(O)O

bond: length (Å)
- N1-C2: 1.356
- C2=O3: 1.219
- C2-C4: 1.485
- C4=C5: 1.334
- C5-C6: 1.501
- C6=O7: 1.218
- C6-C8: 1.498
- C8-B9: 1.588
- B9-O10: 1.355
- B9-O11: 1.361
- N1-H12: 1.001
- N1-H13: 1.003
- C4-H14: 1.082
- C5-H15: 1.083
- C8-H16: 1.087
- C8-H17: 1.096
- O10-H18: 0.966
- O11-H19: 0.960

angle: value (degrees)
- N1-C2-O3: 122.5
- N1-C2-C4: 115.3
- O3-C2-C4: 122.1
- C2-C4-C5: 120.7
- C4-C5-C6: 125.2
- C5-C6-O7: 118.0
- C5-C6-C8: 119.5
- O7-C6-C8: 122.3
- C6-C8-B9: 112.1
- C8-B9-O10: 122.4
- C8-B9-O11: 117.6
- O10-B9-O11: 119.9

C=Cc1cncc(CN)c1

bond: length (Å)
- C1=C2: 1.336
- C2-C3: 1.467
- C3:C4: 1.397
- C4:N5: 1.332
- N5:C6: 1.334
- C6:C7: 1.394
- C7-C8: 1.505
- C8-N9: 1.461
- C7:C10: 1.388
- C10:C3: 1.394
- C1-H11: 1.079
- C1-H12: 1.081
- C2-H13: 1.084
- C4-H14: 1.084
- C6-H15: 1.084
- C8-H16: 1.092
- C8-H17: 1.095
- N9-H18: 1.011
- N9-H19: 1.012
- C10-H20: 1.081

angle: value (degrees)
- C1-C2-C3: 126.1
- C2-C3-C4: 119.1
- C2-C3-C10: 123.8
- C4-C3-C10: 117.2
- C3-C4-N5: 124.4
- C4-N5-C6: 116.9
- N5-C6-C7: 124.1
- C6-C7-C8: 120.7
- C6-C7-C10: 117.8
- C8-C7-C10: 121.5
- C7-C8-N9: 110.9
- C7-C10-C3: 119.6

CS[C@@](O)(c1ccnnc1)c1ncns1

bond: length (Å)
- C1-S2: 1.801
- S2-C3: 1.839
- C3-O4: 1.396
- C3-C5: 1.515
- C5:C6: 1.378
- C6:C7: 1.394
- C7:N8: 1.329
- N8:N9: 1.334
- N9:C10: 1.329
- C3-C11: 1.512
- C11:N12: 1.309
- N12:C13: 1.364
- C13:N14: 1.311
- N14:S15: 1.647
- C10:C5: 1.399
- S15:C11: 1.707
- C1-H16: 1.087
- C1-H17: 1.087
- C1-H18: 1.087
- O4-H19: 0.967
- C6-H20: 1.079
- C7-H21: 1.081
- C10-H22: 1.083
- C13-H23: 1.079

angle: value (degrees)
- C1-S2-C3: 98.3
- S2-C3-O4: 111.7
- S2-C3-C5: 111.4
- S2-C3-C11: 104.4
- O4-C3-C5: 108.1
- O4-C3-C11: 109.3
- C5-C3-C11: 111.9
- C3-C5-C6: 121.6
- C3-C5-C10: 122.1
- C6-C5-C10: 116.3
- C5-C6-C7: 117.1
- C6-C7-N8: 124.2
- C7-N8-N9: 118.9
- N8-N9-C10: 119.5

N#CC[C@@H]1CNC1=O

bond: length (Å)
- N1#C2: 1.156
- C2-C3: 1.463
- C3-C4: 1.520
- C4-C5: 1.548
- C5-N6: 1.465
- N6-C7: 1.366
- C7=O8: 1.201
- C7-C4: 1.541
- C3-H9: 1.091
- C3-H10: 1.089
- C4-H11: 1.088
- C5-H12: 1.087
- C5-H13: 1.089
- N6-H14: 1.006

angle: value (degrees)
- N1-C2-C3: 177.9
- C2-C3-C4: 111.4
- C3-C4-C5: 117.1
- C3-C4-C7: 113.8
- C5-C4-C7: 85.7
- C4-C5-N6: 87.3
- C5-N6-C7: 95.8
- N6-C7-O8: 133.6
- N6-C7-C4: 91.2
- O8-C7-C4: 135.2